Geometry and vibrations, calculated (gas phase, Å, at the energy minimum)

FC(F)(F)Oc1cccc2c1CCS2, C9H7F3OS

21
FC(F)(F)Oc1cccc2c1CCS2
F -3.42 1.58 1.18
C -2.34 0.83 1.33
F -1.35 1.61 1.79
F -2.58 -0.08 2.27
O -2.05 0.29 0.14
C -0.87 -0.48 0.08
C -0.90 -1.81 0.49
C 0.25 -2.57 0.35
C 1.42 -2.03 -0.18
C 1.41 -0.70 -0.59
C 0.26 0.09 -0.46
C 0.41 1.48 -1.03
C 1.91 1.76 -1.01
S 2.75 0.17 -1.31
H -1.80 -2.22 0.90
H 0.25 -3.61 0.67
H 2.31 -2.63 -0.28
H 0.04 1.48 -2.06
H -0.14 2.22 -0.47
H 2.22 2.47 -1.78
H 2.23 2.14 -0.04

Frequencies (harmonic, cm-1): 35, 60, 87, 142, 156, 217, 233, 288, 339, 376, 454, 474, 494, 520, 550, 567, 605, 637, 673, 693, 713, 743, 793, 803, 864, 884, 908, 975, 985, 997, 1011, 1080, 1151, 1165, 1181, 1199, 1207, 1246, 1256, 1270, 1302, 1306, 1316, 1349, 1472, 1482, 1493, 1503, 1625, 1646, 3037, 3069, 3119, 3142, 3194, 3208, 3225
Zero-point energy: 92.2 kcal/mol
Entropy at 298.15 K (vibrations below 60 cm^-1 counted as 60): 449.0 J/(mol K)
Rotational constants (GHz): 1.166, 0.426, 0.337

FC(F)(F)Oc1cccc2c1ccc1ccccc12, C15H9F3O

28
FC(F)(F)Oc1cccc2c1ccc1ccccc12
F -0.73 -4.73 0.60
C -1.58 -3.73 0.86
F -2.00 -3.27 -0.32
F -2.61 -4.22 1.51
O -1.03 -2.77 1.62
C 0.02 -2.03 1.04
C 1.28 -2.56 1.00
C 2.31 -1.79 0.46
C 2.06 -0.52 -0.02
C 0.77 0.04 0.03
C -0.28 -0.73 0.58
C -1.61 -0.20 0.66
C -1.87 1.06 0.22
C -0.84 1.87 -0.36
C -1.13 3.17 -0.82
C -0.16 3.96 -1.38
C 1.16 3.47 -1.47
C 1.47 2.21 -1.02
C 0.48 1.38 -0.45
H 1.46 -3.56 1.38
H 3.31 -2.19 0.42
H 2.88 0.05 -0.43
H -2.39 -0.80 1.09
H -2.87 1.46 0.28
H -2.15 3.53 -0.74
H -0.39 4.95 -1.74
H 1.93 4.09 -1.91
H 2.49 1.86 -1.11

Frequencies (harmonic, cm-1): 29, 46, 65, 100, 111, 202, 205, 242, 268, 286, 348, 410, 420, 446, 481, 492, 502, 524, 539, 573, 583, 603, 634, 639, 684, 715, 720, 741, 764, 772, 820, 833, 845, 872, 882, 888, 921, 960, 969, 987, 989, 1000, 1054, 1085, 1088, 1156, 1176, 1184, 1201, 1210, 1220, 1249, 1256, 1269, 1292, 1300, 1327, 1370, 1388, 1432, 1456, 1482, 1495, 1540, 1568, 1621, 1647, 1664, 1672, 3177, 3182, 3188, 3196, 3203, 3210, 3220, 3222, 3226
Zero-point energy: 127.7 kcal/mol
Entropy at 298.15 K (vibrations below 60 cm^-1 counted as 60): 494.9 J/(mol K)
Rotational constants (GHz): 0.910, 0.225, 0.190

FC(F)(F)Oc1cccc2c[nH]nc12, C8H5F3N2O

19
FC(F)(F)Oc1cccc2c[nH]nc12
F -1.62 1.76 2.62
C -2.30 0.81 1.96
F -2.26 -0.29 2.71
F -3.55 1.20 1.87
O -1.84 0.61 0.71
C -0.54 0.20 0.51
C 0.40 -0.05 1.47
C 1.71 -0.48 1.10
C 2.09 -0.66 -0.20
C 1.12 -0.41 -1.20
C 1.09 -0.47 -2.59
N -0.15 -0.10 -2.95
N -0.97 0.20 -1.93
C -0.19 0.02 -0.85
H 0.17 0.08 2.51
H 2.42 -0.66 1.90
H 3.09 -0.98 -0.45
H 1.84 -0.74 -3.32
H -0.51 -0.04 -3.88

Frequencies (harmonic, cm-1): 26, 76, 131, 175, 218, 219, 292, 347, 442, 462, 512, 552, 580, 591, 617, 620, 629, 684, 686, 752, 760, 776, 810, 852, 890, 910, 953, 974, 1076, 1080, 1106, 1191, 1211, 1212, 1251, 1290, 1306, 1312, 1363, 1400, 1434, 1481, 1512, 1578, 1603, 1687, 3194, 3211, 3235, 3275, 3665
Zero-point energy: 80.3 kcal/mol
Entropy at 298.15 K (vibrations below 60 cm^-1 counted as 60): 424.4 J/(mol K)
Rotational constants (GHz): 1.446, 0.466, 0.375

FC(F)(F)Oc1cccc2nnccc12, C9H5F3N2O

20
FC(F)(F)Oc1cccc2nnccc12
F -1.83 1.84 3.00
C -0.91 1.72 2.06
F -1.36 2.30 0.95
F 0.17 2.39 2.44
O -0.67 0.40 1.89
C 0.23 0.07 0.88
C 1.58 0.14 1.09
C 2.46 -0.27 0.06
C 1.99 -0.74 -1.13
C 0.59 -0.83 -1.34
N 0.17 -1.32 -2.55
N -1.10 -1.43 -2.80
C -2.01 -1.05 -1.86
C -1.68 -0.55 -0.63
C -0.31 -0.43 -0.34
H 1.95 0.50 2.03
H 3.53 -0.20 0.23
H 2.65 -1.06 -1.93
H -3.04 -1.18 -2.16
H -2.43 -0.27 0.09

Frequencies (harmonic, cm-1): 30, 59, 88, 154, 177, 224, 274, 339, 404, 416, 474, 484, 505, 538, 566, 574, 636, 646, 656, 712, 768, 775, 827, 844, 859, 878, 936, 944, 994, 1001, 1030, 1067, 1100, 1137, 1183, 1210, 1216, 1254, 1273, 1293, 1306, 1319, 1422, 1437, 1483, 1530, 1589, 1630, 1672, 3202, 3207, 3218, 3223, 3224
Zero-point energy: 82.9 kcal/mol
Entropy at 298.15 K (vibrations below 60 cm^-1 counted as 60): 440.4 J/(mol K)
Rotational constants (GHz): 1.142, 0.457, 0.352

FC(F)(F)Oc1ccccc1CCC[C@H]1CCCSC1, C15H19F3OS

39
FC(F)(F)Oc1ccccc1CCC[C@H]1CCCSC1
F 2.12 2.41 3.16
C 2.26 2.64 1.87
F 3.50 2.28 1.50
F 2.17 3.96 1.67
O 1.31 1.94 1.22
C 1.35 1.99 -0.18
C 0.80 3.09 -0.83
C 0.77 3.11 -2.21
C 1.27 2.04 -2.93
C 1.80 0.94 -2.27
C 1.85 0.89 -0.87
C 2.36 -0.34 -0.18
C 1.32 -1.46 -0.14
C 0.08 -1.08 0.67
C -0.93 -2.21 0.83
C -2.10 -1.78 1.73
C -3.00 -0.71 1.13
C -3.62 -1.14 -0.19
S -2.39 -1.52 -1.45
C -1.46 -2.75 -0.50
H 0.41 3.91 -0.24
H 0.35 3.97 -2.73
H 1.24 2.05 -4.01
H 2.18 0.10 -2.83
H 2.68 -0.11 0.84
H 3.25 -0.70 -0.72
H 1.03 -1.70 -1.16
H 1.77 -2.36 0.29
H -0.40 -0.22 0.19
H 0.39 -0.75 1.66
H -0.42 -3.04 1.33
H -2.71 -2.67 1.95
H -1.70 -1.43 2.69
H -2.44 0.21 0.97
H -3.80 -0.48 1.84
H -4.25 -0.36 -0.61
H -4.25 -2.03 -0.04
H -2.12 -3.60 -0.31
H -0.66 -3.09 -1.14

Frequencies (harmonic, cm-1): 10, 21, 29, 38, 65, 78, 96, 107, 153, 176, 194, 224, 272, 276, 304, 324, 339, 379, 407, 417, 432, 463, 474, 497, 540, 550, 587, 604, 638, 641, 679, 687, 724, 738, 753, 779, 801, 817, 839, 850, 857, 865, 886, 920, 938, 966, 968, 1000, 1004, 1011, 1020, 1053, 1071, 1089, 1097, 1109, 1122, 1147, 1170, 1174, 1183, 1201, 1209, 1234, 1251, 1255, 1262, 1279, 1296, 1300, 1305, 1313, 1326, 1331, 1340, 1365, 1373, 1378, 1389, 1396, 1419, 1469, 1472, 1483, 1488, 1490, 1496, 1498, 1500, 1531, 1632, 1658, 2995, 3016, 3019, 3029, 3030, 3034, 3038, 3054, 3063, 3067, 3082, 3091, 3106, 3107, 3115, 3173, 3194, 3208, 3220
Zero-point energy: 200.5 kcal/mol
Entropy at 298.15 K (vibrations below 60 cm^-1 counted as 60): 586.4 J/(mol K)
Rotational constants (GHz): 0.451, 0.189, 0.167

FC(F)(F)Oc1ccccc1CNc1nc2c(s1)CCCS2, C14H13F3N2OS2

35
FC(F)(F)Oc1ccccc1CNc1nc2c(s1)CCCS2
F -0.95 -4.08 -3.26
C -1.37 -3.49 -2.15
F -2.11 -4.37 -1.48
F -0.30 -3.22 -1.39
O -2.03 -2.38 -2.51
C -2.47 -1.52 -1.48
C -3.47 -1.93 -0.61
C -3.91 -1.04 0.36
C -3.38 0.24 0.43
C -2.40 0.63 -0.47
C -1.92 -0.24 -1.44
C -0.86 0.18 -2.43
N 0.48 -0.29 -2.09
C 1.09 0.23 -0.99
N 0.75 1.35 -0.43
C 1.60 1.63 0.62
C 2.58 0.73 0.89
S 2.47 -0.56 -0.27
C 3.59 0.75 1.99
C 3.17 1.75 3.07
C 2.83 3.11 2.49
S 1.30 3.10 1.52
H -3.89 -2.92 -0.69
H -4.69 -1.35 1.05
H -3.73 0.93 1.18
H -1.97 1.62 -0.42
H -1.09 -0.19 -3.42
H -0.82 1.27 -2.46
H 0.63 -1.28 -2.22
H 3.69 -0.24 2.43
H 4.57 1.02 1.60
H 2.31 1.37 3.62
H 3.99 1.86 3.79
H 2.66 3.84 3.28
H 3.65 3.47 1.86

Frequencies (harmonic, cm-1): 5, 25, 29, 40, 70, 79, 98, 114, 126, 157, 193, 220, 259, 274, 308, 317, 333, 350, 370, 406, 409, 429, 470, 482, 497, 502, 516, 553, 566, 591, 619, 637, 640, 656, 686, 688, 716, 761, 769, 784, 806, 848, 850, 867, 894, 910, 939, 970, 980, 1003, 1005, 1045, 1058, 1066, 1073, 1130, 1150, 1171, 1177, 1200, 1205, 1213, 1223, 1247, 1261, 1274, 1283, 1295, 1301, 1317, 1322, 1348, 1379, 1382, 1388, 1474, 1479, 1485, 1491, 1499, 1530, 1532, 1578, 1589, 1634, 1656, 3022, 3043, 3052, 3068, 3088, 3095, 3116, 3143, 3191, 3202, 3212, 3230, 3622
Zero-point energy: 162.0 kcal/mol
Entropy at 298.15 K (vibrations below 60 cm^-1 counted as 60): 601.0 J/(mol K)
Rotational constants (GHz): 0.446, 0.139, 0.121